Relaxed molecules, calculated positions (Å). Atoms in the order of the SMILES, hydrogens last

C=CCO[C@@H](C=C)C1CC1

Angles: C1–C2–C3 125°, C2–C3–O4 110°, C3–O4–C5 113°, O4–C5–C6 111°, O4–C5–C8 108°, C6–C5–C8 111°, C5–C6–C7 124°, C5–C8–C9 120°, C5–C8–C10 121°, C9–C8–C10 60°, C8–C9–C10 60°, C8–C10–C9 60°

atom x y z
C1 0.857 1.181 -2.924
C2 -0.104 1.824 -2.268
C3 -0.589 1.468 -0.902
O4 0.111 0.347 -0.418
C5 -0.284 -0.037 0.890
C6 -1.659 -0.639 0.883
C7 -2.675 -0.177 1.609
C8 0.730 -1.029 1.403
C9 1.373 -2.003 0.460
C10 2.182 -0.883 1.060
H11 1.359 0.333 -2.481
H12 1.155 1.492 -3.914
H13 -0.603 2.673 -2.722
H14 -0.444 2.320 -0.224
H15 -1.666 1.268 -0.931
H16 -0.287 0.849 1.540
H17 -1.783 -1.511 0.248
H18 -2.556 0.693 2.243
H19 -3.643 -0.655 1.599
H20 0.498 -1.396 2.394
H21 1.551 -3.008 0.814
H22 1.121 -1.913 -0.585
H23 2.905 -1.127 1.823
H24 2.450 -0.071 0.402

Cc1ccc(-c2cc(N)n[nH]2)cc1

Angles: C1–C2–C3 121°, C1–C2–C13 121°, C3–C2–C13 118°, C2–C3–C4 121°, C3–C4–C5 121°, C4–C5–C6 120°, C4–C5–C12 118°, C6–C5–C12 121°, C5–C6–C7 131°, C5–C6–N11 123°, C7–C6–N11 106°, C6–C7–C8 105°, C7–C8–N9 127°, C7–C8–N10 112°, N9–C8–N10 121°, C8–N10–N11 104°, C6–N11–N10 113°, C5–C12–C13 121°, C2–C13–C12 121°

atom x y z
C1 0.660 2.294 3.609
C2 0.383 1.474 2.382
C3 0.274 2.076 1.127
C4 0.042 1.321 -0.014
C5 -0.079 -0.068 0.066
C6 -0.321 -0.857 -1.140
C7 0.038 -0.645 -2.458
C8 -0.479 -1.760 -3.153
N9 -0.429 -1.996 -4.526
N10 -1.113 -2.599 -2.345
N11 -0.993 -2.030 -1.121
C12 0.035 -0.675 1.318
C13 0.257 0.088 2.457
H14 0.274 1.807 4.503
H15 0.204 3.280 3.534
H16 1.732 2.436 3.745
H17 0.356 3.152 1.045
H18 -0.065 1.809 -0.973
H19 0.609 0.175 -2.853
H20 0.458 -1.749 -4.933
H21 -0.668 -2.950 -4.744
H22 -1.496 -2.427 -0.351
H23 -0.024 -1.752 1.402
H24 0.343 -0.404 3.418